# Conformers of CO[C@@H]1CCC[C@H](C(C)C)O1, computed (gas phase, atoms numbered as in the SMILES, hydrogens last, ±0.1 kcal/mol)

conformer: shape, relative energy (kcal/mol)
1: C1-O2-C3-C4 -175°; C6-C7-C8-C9 58°; O2 on C3 equatorial; C8 on C7 equatorial, 0.00
2: C1-O2-C3-C4 -175°; C6-C7-C8-C9 -63°; O2 on C3 equatorial; C8 on C7 equatorial, 0.23
3: C1-O2-C3-C4 60°; C6-C7-C8-C9 179°; O2 on C3 equatorial; C8 on C7 equatorial, 2.47
4: C1-O2-C3-C4 60°; C6-C7-C8-C9 172°; O2 on C3 equatorial; C8 on C7 equatorial, 2.68
5: C1-O2-C3-C4 -173°; C6-C7-C8-C9 -60°, 3.76